**Bonds broken and formed (computed, isolated molecules, 298.15 K, bond dissociation enthalpies in kJ/mol, from a machine-learned potential, ±3 kJ/mol)**

C=CC(O)c1ccc([N+](=O)[O-])cc1 + ClCl → O=[N+]([O-])c1ccc(Cl)cc1 + C=CC(O)Cl; broken C-C in C=CC(O)c1ccc([N+](=O)[O-])cc1 353, Cl-Cl in ClCl 242; formed C-Cl in O=[N+]([O-])c1ccc(Cl)cc1 404, C-Cl in C=CC(O)Cl 283; ΔH 595 - 687 = -92 kJ/mol